Conformers, computed (isolated molecules, atoms numbered as in the SMILES, hydrogens last, ±0.1 kcal/mol)

CO/C(CCN)=N/C[N+](=O)[O-]

conformer: shape, relative energy (kcal/mol)
1: C1-O2-C3-C4 179°; O2-C3-C4-C5 -78°; C3-C4-C5-N6 -61°; C4-C5-N6-H19 -167°; C3-N7-C8-N9 83°, 0.00
2: C1-O2-C3-C4 -179°; O2-C3-C4-C5 -41°; C3-C4-C5-N6 -56°; C4-C5-N6-H19 67°; C3-N7-C8-N9 -85°, 0.96
3: C1-O2-C3-C4 -179°; O2-C3-C4-C5 69°; C3-C4-C5-N6 -179°; C4-C5-N6-H19 -167°; C3-N7-C8-N9 90°, 1.48
4: C1-O2-C3-C4 179°; O2-C3-C4-C5 -72°; C3-C4-C5-N6 -179°; C4-C5-N6-H19 -66°; C3-N7-C8-N9 83°, 1.84
5: C1-O2-C3-C4 177°; O2-C3-C4-C5 -74°; C3-C4-C5-N6 -170°; C4-C5-N6-H19 -171°; C3-N7-C8-N9 -80°, 2.34

CO/C(CCN)=N\C[N+](=O)[O-]

1: C1-O2-C3-C4 1°; O2-C3-C4-C5 -102°; C3-C4-C5-N6 56°; C4-C5-N6-H19 -78°; C3-N7-C8-N9 72°; hydrogen bond N6-H···O11 2.30 Å, 0.00
2: C1-O2-C3-C4 5°; O2-C3-C4-C5 -174°; C3-C4-C5-N6 65°; C4-C5-N6-H19 -77°; C3-N7-C8-N9 159°, 0.37
3: C1-O2-C3-C4 4°; O2-C3-C4-C5 -174°; C3-C4-C5-N6 65°; C4-C5-N6-H19 -59°; C3-N7-C8-N9 71°, 1.20
4: C1-O2-C3-C4 -8°; O2-C3-C4-C5 -178°; C3-C4-C5-N6 178°; C4-C5-N6-H19 -171°; C3-N7-C8-N9 -70°, 2.15
5: C1-O2-C3-C4 2°; O2-C3-C4-C5 -178°; C3-C4-C5-N6 178°; C4-C5-N6-H19 74°; C3-N7-C8-N9 -176°, 2.97

COc1cc(OC[C@H]2CCCSC2)nc2c1CC[C@@H](C=O)CCC2

1: C1-O2-C3-C4 0°; C4-C5-O6-C7 178°; C5-O6-C7-C8 180°; O6-C7-C8-C9 -63°; C18-C19-C20-O21 134°; C7 on C8 equatorial, 0.00
2: C1-O2-C3-C4 1°; C4-C5-O6-C7 -178°; C5-O6-C7-C8 -178°; O6-C7-C8-C9 174°; C18-C19-C20-O21 126°; C7 on C8 axial, 0.34
3: C1-O2-C3-C4 1°; C4-C5-O6-C7 180°; C5-O6-C7-C8 -108°; O6-C7-C8-C9 68°; C18-C19-C20-O21 126°; C7 on C8 axial, 0.84
4: C1-O2-C3-C4 0°; C4-C5-O6-C7 -178°; C5-O6-C7-C8 79°; O6-C7-C8-C9 57°; C18-C19-C20-O21 -137°; C7 on C8 equatorial, 1.10
5: C1-O2-C3-C4 1°; C4-C5-O6-C7 -180°; C5-O6-C7-C8 -80°; O6-C7-C8-C9 175°; C18-C19-C20-O21 3°, 3.27

Nc1ccc(-c2cccnc2C(=O)O)cc1

1: H17-N1-C2-C3 157°; C4-C5-C6-C7 -124°; N10-C11-C12-O13 -173°; C11-C12-O14-H24 -2°; hydrogen bond O14-H···N10 1.89 Å, 0.00
2: H17-N1-C2-C3 -156°; C4-C5-C6-C7 -88°; N10-C11-C12-O13 180°; C11-C12-O14-H24 0°; hydrogen bond O14-H···N10 1.91 Å, 0.47
3: H17-N1-C2-C3 -27°; C4-C5-C6-C7 -130°; N10-C11-C12-O13 -121°; C11-C12-O14-H24 -176°, 3.22
4: H17-N1-C2-C3 -157°; C4-C5-C6-C7 -48°; N10-C11-C12-O13 -67°; C11-C12-O14-H24 180°, 3.34